Proton affinities (calculated, isolated molecules, 298.15 K, ±1.9 kJ/mol):

**ONC1CCSCO1**

ion formed	atom	proton affinity (kJ/mol)
O[NH2+]C1CCSCO1	N	875.5
ONC1CC[SH+]CO1	S	837.6
[OH2+]NC1CCSCO1	O	790.9

**ONC1CNCN1**

ion formed	atom	proton affinity (kJ/mol)
ONC1C[NH2+]CN1	N	945.8
ONC1CNC[NH2+]1	N	937.2
O[NH2+]C1CNCN1	N	925.3

**ONC1CNCOC1**

ion formed	atom	proton affinity (kJ/mol)
ONC1C[NH2+]COC1	N	949.9
O[NH2+]C1CNCOC1	N	926.3
ONC1CNC[OH+]C1	O	863.3

**ONC1COC1**

ion formed	atom	proton affinity (kJ/mol)
O[NH2+]C1COC1	N	862.3
ONC1C[OH+]C1	O	835.4

**ONC1CSC(F)C1**

ion formed	atom	proton affinity (kJ/mol)
O[NH2+]C1CSC(F)C1	N	881.6
ONC1C[SH+]C(F)C1	S	817.4
[OH2+]NC1CSC(F)C1	O	795.3